**Conformers of O=Cc1ccc(-c2ccccc2)cn1 (calculated, gas phase, atoms numbered as in the SMILES, hydrogens last, ±0.1 kcal/mol)**

conformer	shape	ΔE (kcal/mol)
1	O1-C2-C3-C4 0°; C5-C6-C7-C8 140°	0.00
2	O1-C2-C3-C4 179°; C5-C6-C7-C8 -39°	4.34